Computed proton affinities (gas phase, 298.15 K, machine-learned potential, ±0.5 kcal/mol):

**CC(C)C1(C(=O)O)CC1**

{"ion_formed": "CC(C)C1(C(O)=[OH+])CC1", "atom": "O", "proton_affinity_kcal_per_mol": 200.0}

**CCCC(O)CC(N)=O**

{"ion_formed": "CCCC(O)CC(N)=[OH+]", "atom": "O", "proton_affinity_kcal_per_mol": 220.0}

**Nc1cnccc1Br**

{"ion_formed": "Nc1c[nH+]ccc1Br", "atom": "N", "proton_affinity_kcal_per_mol": 225.2}
{"ion_formed": "[NH3+]c1cnccc1Br", "atom": "N", "proton_affinity_kcal_per_mol": 201.7}

**O=C(O)OCBr**

{"ion_formed": "OC(=[OH+])OCBr", "atom": "O", "proton_affinity_kcal_per_mol": 185.8}
{"ion_formed": "O=C(O)[OH+]CBr", "atom": "O", "proton_affinity_kcal_per_mol": 163.9}
{"ion_formed": "O=C([OH2+])OCBr", "atom": "O", "proton_affinity_kcal_per_mol": 160.4}

**Oc1ccncc1F**

{"ion_formed": "Oc1cc[nH+]cc1F", "atom": "N", "proton_affinity_kcal_per_mol": 220.1}
{"ion_formed": "[OH2+]c1ccncc1F", "atom": "O", "proton_affinity_kcal_per_mol": 162.4}

**O=C(O)CC(O)CBr**

{"ion_formed": "OC(=[OH+])CC(O)CBr", "atom": "O", "proton_affinity_kcal_per_mol": 200.8}
{"ion_formed": "O=C([OH2+])CC(O)CBr", "atom": "O", "proton_affinity_kcal_per_mol": 183.9}

**CCCC#CCN**

{"ion_formed": "CCCC#CC[NH3+]", "atom": "N", "proton_affinity_kcal_per_mol": 217.7}

**C#CC(O)CCOC**

{"ion_formed": "C#CC(O)CC[OH+]C", "atom": "O", "proton_affinity_kcal_per_mol": 208.7}